Calculated conformers (gas phase, atoms numbered as in the SMILES, hydrogens last, ±0.1 kcal/mol)

C#Cc1ncc(S(=O)(=O)N[C@@H]2CCC[C@H](Cl)C2)cc1SC:

{"conformer": "1", "shape": "C5-C6-S7-O8 39°; C6-S7-N10-C11 -89°; S7-N10-C11-C12 -86°; C18-C19-S20-C21 1°; N10 on C11 equatorial; Cl16 on C15 equatorial", "delta_e_kcal_per_mol": 0.00}
{"conformer": "2", "shape": "C5-C6-S7-O8 -2°; C6-S7-N10-C11 84°; S7-N10-C11-C12 -149°; C18-C19-S20-C21 115°; N10 on C11 equatorial; Cl16 on C15 equatorial", "delta_e_kcal_per_mol": 1.90}
{"conformer": "3", "shape": "C5-C6-S7-O8 -5°; C6-S7-N10-C11 94°; S7-N10-C11-C12 -71°; C18-C19-S20-C21 114°; N10 on C11 equatorial; Cl16 on C15 equatorial", "delta_e_kcal_per_mol": 1.98}
{"conformer": "4", "shape": "C5-C6-S7-O8 44°; C6-S7-N10-C11 -96°; S7-N10-C11-C12 -166°; C18-C19-S20-C21 115°; N10 on C11 equatorial; Cl16 on C15 equatorial", "delta_e_kcal_per_mol": 2.07}
{"conformer": "5", "shape": "C5-C6-S7-O8 -135°; C6-S7-N10-C11 -92°; S7-N10-C11-C12 55°; C18-C19-S20-C21 114°; N10 on C11 equatorial; Cl16 on C15 equatorial", "delta_e_kcal_per_mol": 3.68}

C#Cc1ncc2c(C=O)cccc2c1O/C=N/[C@@H]1CS1:

{"conformer": "1", "shape": "C6-C7-C8-O9 -1°; C13-C14-O15-C16 -104°; C14-O15-C16-N17 9°; C16-N17-C18-C19 93°", "delta_e_kcal_per_mol": 0.00}
{"conformer": "2", "shape": "C6-C7-C8-O9 -1°; C13-C14-O15-C16 93°; C14-O15-C16-N17 -4°; C16-N17-C18-C19 99°", "delta_e_kcal_per_mol": 0.42}
{"conformer": "3", "shape": "C6-C7-C8-O9 -179°; C13-C14-O15-C16 -104°; C14-O15-C16-N17 8°; C16-N17-C18-C19 94°", "delta_e_kcal_per_mol": 1.36}
{"conformer": "4", "shape": "C6-C7-C8-O9 0°; C13-C14-O15-C16 92°; C14-O15-C16-N17 -6°; C16-N17-C18-C19 -156°", "delta_e_kcal_per_mol": 1.97}
{"conformer": "5", "shape": "C6-C7-C8-O9 -1°; C13-C14-O15-C16 86°; C14-O15-C16-N17 -5°; C16-N17-C18-C19 -158°", "delta_e_kcal_per_mol": 2.00}

C#Cc1ncc2cc(N(C)[C@@H]3[C@@H](C)[C@@]3(C)C#N)cc(C=C)c2n1:

{"conformer": "1", "shape": "C7-C8-N9-C10 17°; C8-N9-C11-C12 153°; C18-C19-C20-C21 -11°", "delta_e_kcal_per_mol": 0.00}
{"conformer": "2", "shape": "C7-C8-N9-C10 -155°; C8-N9-C11-C12 153°; C18-C19-C20-C21 -22°", "delta_e_kcal_per_mol": 0.45}
{"conformer": "3", "shape": "C7-C8-N9-C10 -155°; C8-N9-C11-C12 153°; C18-C19-C20-C21 180°", "delta_e_kcal_per_mol": 1.21}
{"conformer": "4", "shape": "C7-C8-N9-C10 129°; C8-N9-C11-C12 -72°; C18-C19-C20-C21 -23°", "delta_e_kcal_per_mol": 1.37}

C#Cc1ncc2cc(N(C)[C@@H]3[C@@H](C)[C@]3(C)C#N)cc(C=C)c2n1:

{"conformer": "1", "shape": "C7-C8-N9-C10 -19°; C8-N9-C11-C12 -73°; C18-C19-C20-C21 27°", "delta_e_kcal_per_mol": 0.00}
{"conformer": "2", "shape": "C7-C8-N9-C10 152°; C8-N9-C11-C12 -74°; C18-C19-C20-C21 23°", "delta_e_kcal_per_mol": 0.05}
{"conformer": "3", "shape": "C7-C8-N9-C10 -158°; C8-N9-C11-C12 151°; C18-C19-C20-C21 -25°", "delta_e_kcal_per_mol": 0.52}

C#Cc1ncc2cc(N(C)[C@@H]3[C@H](C)[C@]3(C)C#N)cc(C=C)c2n1:

{"conformer": "1", "shape": "C7-C8-N9-C10 147°; C8-N9-C11-C12 -78°; C18-C19-C20-C21 22°", "delta_e_kcal_per_mol": 0.00}
{"conformer": "2", "shape": "C7-C8-N9-C10 130°; C8-N9-C11-C12 -76°; C18-C19-C20-C21 -23°", "delta_e_kcal_per_mol": 0.00}
{"conformer": "3", "shape": "C7-C8-N9-C10 22°; C8-N9-C11-C12 147°; C18-C19-C20-C21 24°", "delta_e_kcal_per_mol": 0.82}
{"conformer": "4", "shape": "C7-C8-N9-C10 -152°; C8-N9-C11-C12 147°; C18-C19-C20-C21 22°", "delta_e_kcal_per_mol": 0.84}

C#Cc1ncc2ncc(O)nc2n1:

{"conformer": "1", "shape": "C8-C9-O10-H17 180°", "delta_e_kcal_per_mol": 0.00}
{"conformer": "2", "shape": "C8-C9-O10-H17 0°", "delta_e_kcal_per_mol": 5.73}